# Tautomeric equilibria (calculated, gas phase, 298.15 K, ±0.4 kcal/mol)

tautomer A: tautomer B, ΔH (A to B) (kcal/mol), ΔG (A to B) (kcal/mol)
- CP(C)CC(O)=CCO: CP(C)CC(=O)CCO, -11.3, -11.8
- CP(C)C=C(O)CCO: CP(C)CC(=O)CCO, -8.5, -8.8